**Reaction thermochemistry, calculated (isolated molecules, 298.15 K, machine-learned potential, ±3 kJ/mol)**

| reaction | heat of reaction (kJ/mol) |
| --- | --- |
| CC(=O)OCC=CCCO + ClCl ⇌ CC(=O)OCC=CCC(O)Cl + Cl | -144 |
| CC(=O)OCC=CCCO + O ⇌ CC(=O)O + OCC=CCCO | 22 |
| CC(=O)OCC=CCF + O ⇌ CC(=O)OCC(O)CCF | -57 |
| CC(=O)OCC=CCF + ClCl ⇌ O=C(CCl)OCC=CCF + Cl | -95 |
| CC(=O)OCC=CO + O ⇌ CC(=O)OCC(O)CO | -27 |
| CC(=O)OCC=CO + Cl ⇌ CC(=O)OCCC(O)Cl | -50 |